**Computed length of the C:O bond by substituent (isolated molecules)**

| substituent | molecule | length of the C:O bond (Å) |
| --- | --- | --- |
| trifluoromethyl | Fc1cc(C(F)(F)F)no1 | 1.326 |
| carboxy | O=C(O)c1cc(F)on1 | 1.332 |
| ethyl | CCc1cc(F)on1 | 1.321 |
| acetyl | CC(=O)c1cc(F)on1 | 1.331 |
| cyclopropyl | Fc1cc(C2CC2)no1 | 1.321 |